Enthalpies of isomers (calculated, isolated molecules, 298.15 K):

**C7H12O4Si (±0.5 kcal/mol)**

isomer	relative enthalpy (kcal/mol)
CC(=O)CCC(=O)OC(=O)C[SiH3]	0.0
COC(=O)C(=O)C(=O)[Si](C)(C)C	5.0

**C10H14F3N5O3S (±0.9 kcal/mol)**

isomer	relative enthalpy (kcal/mol)
CN([C@H]1C[C@@H](S(N)(=O)=O)[C@@H]1COc1ccnnn1)C(F)(F)F	0.0
CO[C@H](C)N1CCN(C(F)(F)F)[C@H]1S(=O)(=O)c1cnnnc1	16.1

**C9H11NO2 (±0.2 kcal/mol)**

isomer	relative enthalpy (kcal/mol)
C#CCCC(=O)O/N=C/CC=C	0.0
C#CCCC(=O)O/N=C\CC=C	0.5

**C10H14F3NO4S (±0.3 kcal/mol)**

isomer	relative enthalpy (kcal/mol)
COC(=O)[C@H]1[C@H](C=O)C(F)(F)[C@H](S)C[C@]1(F)OCN	0.0
COC(=O)[C@H]1[C@H](C=O)C(F)(F)[C@@H](S)C[C@]1(F)OCN	2.0
COC(=O)[C@H]1[C@H](C=O)C(F)(F)[C@@H](S)C[C@@]1(F)OCN	2.5
COC(=O)[C@H]1[C@@H](C=O)C(F)(F)[C@H](S)C[C@]1(F)OCN	3.6

**C10H19OP (±0.5 kcal/mol)**

isomer	relative enthalpy (kcal/mol)
CC(=O)[C@@H]1CC[C@@H](P(C)C)CC1	0.0
CP(C)[C@H]1CCC=C[C@H]1CCO	19.7
C=C[C@H](CO)C[C@H](C=C)P(C)C	37.5

**C7H12FNO2 (±0.2 kcal/mol)**

isomer	relative enthalpy (kcal/mol)
CN(/C=C/CF)CCC(=O)O	0.0
CN(/C=C\CF)CCC(=O)O	4.4